**Conformers of c1ccc(CN[C@@H]2CSCC[C@@H]3CCCCCC[C@H]32)nc1, calculated (gas phase, atoms numbered as in the SMILES, hydrogens last, machine-learned potential, ±0.4 kJ/mol)**

conformer  shape                                                  ΔE (kJ/mol)
1          C3-C4-C5-N6 122°; C4-C5-N6-C7 -62°; C5-N6-C7-C8 -80°   0.0
2          C3-C4-C5-N6 -83°; C4-C5-N6-C7 -179°; C5-N6-C7-C8 -66°  2.8
3          C3-C4-C5-N6 56°; C4-C5-N6-C7 94°; C5-N6-C7-C8 55°      6.4
4          C3-C4-C5-N6 27°; C4-C5-N6-C7 180°; C5-N6-C7-C8 -84°    7.7
5          C3-C4-C5-N6 16°; C4-C5-N6-C7 -176°; C5-N6-C7-C8 -124°  9.1